Isomers, computed (gas phase, 298.15 K)

C3H6N2O5 (±1.9 kJ/mol)

isomer	relative enthalpy (kJ/mol)
NCOC(=O)[C@H](O)[N+](=O)[O-]	0
O=C(O)N(CCO)[N+](=O)[O-]	31
COCN(C(=O)O)[N+](=O)[O-]	70

C9H15ClF3N (±1 kJ/mol)

isomer	relative enthalpy (kJ/mol)
CC[C@]1(Cl)CC[C@@H](N(C)C(F)(F)F)C1	0
CC[C@]1(Cl)CC[C@H](N(C)C(F)(F)F)C1	1

C8H8BrN3O3 (±1 kJ/mol)

isomer	relative enthalpy (kJ/mol)
O=C(O)[C@]1(O)c2ncnnc2CC[C@H]1Br	0
O=C(O)[C@]1(O)c2ncnnc2CC[C@@H]1Br	3

C11H13NO2S (±1 kJ/mol)

isomer	relative enthalpy (kJ/mol)
O=[N+]([O-])c1ccc([C@H]2CC[C@@H](S)C2)cc1	0
O=[N+]([O-])c1ccc([C@H]2CC[C@H](S)C2)cc1	2

C7H9F3O (±0.9 kJ/mol)

isomer	relative enthalpy (kJ/mol)
C=CC/C=C(/C)OC(F)(F)F	0
C=CC/C=C(\C)OC(F)(F)F	3

C13H17NO3 (±3 kJ/mol)

isomer	relative enthalpy (kJ/mol)
CC(C)(C)COC(=O)c1cccc(C(N)=O)c1	0
CC(=O)NCOC(=O)c1cccc(C(C)C)c1	15
CC(=O)Nc1cccc(C(=O)OCC(C)C)c1	22